**Effects of one substituent, computed (gas phase, 298.15 K, machine-learned potential, ±0.02 eV)**

Bond dissociation enthalpy:

| substituent | molecule | product | bond dissociation enthalpy (eV) |
| --- | --- | --- | --- |
| nitro | Nc1ccc(CC[N+](=O)[O-])cc1 | Nc1ccc([CH]C[N+](=O)[O-])cc1 + [H] | 3.799 |
| amino | NCCc1ccc(N)cc1 | NC[CH]c1ccc(N)cc1 + [H] | 3.829 |
| hydroxy | Nc1ccc(CCO)cc1 | Nc1ccc([CH]CO)cc1 + [H] | 3.868 |
| fluoro | Nc1ccc(CCF)cc1 | Nc1ccc([CH]CF)cc1 + [H] | 3.832 |
| acetoxy | CC(=O)OCCc1ccc(N)cc1 | CC(=O)OC[CH]c1ccc(N)cc1 + [H] | 3.817 |
| H | CCc1ccc(N)cc1 | C[CH]c1ccc(N)cc1 + [H] | 3.756 |
| methylsulfonyl | CS(=O)(=O)CCc1ccc(N)cc1 | CS(=O)(=O)C[CH]c1ccc(N)cc1 + [H] | 3.759 |

| substituent | molecule | product | bond dissociation enthalpy (eV) |
| --- | --- | --- | --- |
| carboxymethyl | N#CCSC(=O)CCC(=O)O | N#C[CH]SC(=O)CCC(=O)O + [H] | 3.803 |
| fluoromethyl | N#CCSC(=O)CCF | N#C[CH]SC(=O)CCF + [H] | 3.809 |
| trimethylsilyl | C[Si](C)(C)CC(=O)SCC#N | C[Si](C)(C)CC(=O)S[CH]C#N + [H] | 3.804 |
| 2-thienyl | N#CCSC(=O)Cc1cccs1 | N#C[CH]SC(=O)Cc1cccs1 + [H] | 3.824 |
| fluoro | N#CCSC(=O)CF | N#C[CH]SC(=O)CF + [H] | 3.808 |
| H | CC(=O)SCC#N | CC(=O)S[CH]C#N + [H] | 3.791 |

Deprotonation enthalpy:

| substituent | molecule | product | deprotonation enthalpy (eV) |
| --- | --- | --- | --- |
| methoxycarbonyl | COC(=O)CC(N)CF | COC(=O)[CH-]C(N)CF | 15.716 |
| acetyl | CC(=O)CC(N)CF | CC(=O)[CH-]C(N)CF | 15.590 |
| nitro | NC(CF)C[N+](=O)[O-] | NC([CH-][N+](=O)[O-])CF | 15.083 |
| carboxy | NC(CF)CC(=O)O | NC([CH-]C(=O)O)CF | 15.582 |
| cyano | N#CCC(N)CF | N#C[CH-]C(N)CF | 15.771 |
| methylsulfonyl | CS(=O)(=O)CC(N)CF | CS(=O)(=O)[CH-]C(N)CF | 15.613 |
| carbamoyl | NC(=O)CC(N)CF | NC(=O)[CH-]C(N)CF | 15.862 |
| formyl | NC(CF)CC=O | NC([CH-]C=O)CF | 15.346 |